Calculated molecules in contact (gas phase, best geometry found, against the relaxed molecules far apart, ±0.1 kcal/mol)

pair,interaction energy (kcal/mol)
C1CCOC1 with S=C=S,-2.9